## Geometry, calculated (isolated molecules, Å, at the energy minimum)

### COC(=O)c1cc([SiH3])[nH]n1, C5H8N2O2Si

Rotational constants (GHz): 4.093, 0.514, 0.460

18
C5H8N2O2Si
H -1.76 -0.85 -0.62
N 0.78 0.62 0.87
H -3.25 -1.44 2.66
C -1.10 -0.35 0.06
Si -2.88 -0.03 2.42
O 0.48 -0.79 -2.39
H 3.01 -1.08 -2.82
H 2.49 0.49 -3.44
C -1.36 0.07 1.35
C 0.97 -0.23 -1.43
H -2.55 0.62 3.70
C 0.24 0.01 -0.18
H 3.95 0.38 -2.42
H -0.02 1.07 2.67
O 2.23 0.21 -1.40
C 2.96 -0.02 -2.60
H -4.01 0.66 1.78
N -0.20 0.64 1.77

### COC(=O)CC(=O)O/N=C\OC(C)=O, C7H9NO6

Rotational constants (GHz): 1.116, 0.336, 0.278

23
C7H9NO6
H 1.06 -3.55 -2.84
H -0.81 3.59 -0.12
H -0.65 -3.64 -3.24
H 1.94 2.99 2.98
H 1.46 1.29 3.20
C -0.55 1.86 -1.28
C -0.75 2.52 0.06
O 0.05 2.50 2.26
O -0.34 -2.01 -1.27
N -0.73 -0.09 -0.05
C -0.62 -1.35 -0.12
H -1.67 2.19 0.53
C 0.10 -3.95 -2.52
H 0.68 2.57 4.18
H 0.14 -5.03 -2.45
O 1.51 1.92 0.65
O -0.41 -3.99 -0.16
C 1.11 2.32 3.21
O -0.54 0.49 -1.32
C 0.41 2.26 1.00
O -0.42 2.44 -2.31
C -0.24 -3.39 -1.18
H -0.75 -1.94 0.78

### CCO[C@]1(S)CC[C@H]2CCCC[C@H]2[C@@H](C)CC1, C15H28OS

Rotational constants (GHz): 0.754, 0.243, 0.219

45
C15H28OS
H 2.56 1.31 -2.69
H -1.16 3.22 1.64
H 2.68 -0.63 0.24
H -1.78 -1.68 2.55
C 0.92 -1.82 0.05
C -0.94 3.77 0.72
H -2.27 -5.34 0.90
O -1.14 -3.08 0.14
C 1.23 2.56 0.42
C 1.61 -0.45 0.15
H 0.99 4.44 1.45
H 1.08 1.99 1.35
H -0.95 -6.38 0.35
H 1.31 0.03 1.08
H -1.42 4.75 0.81
H 0.74 -0.07 -1.78
H -1.37 -0.88 -1.13
C -0.87 1.64 -0.66
H -0.09 -4.29 1.44
C 1.37 0.47 -1.07
C -0.45 -4.30 0.41
C -1.46 -0.81 -0.04
H 3.39 1.27 -1.14
H -2.35 0.97 0.73
H 0.79 4.54 -0.29
C -1.35 0.65 0.41
H 0.82 2.43 -1.65
C 0.57 3.92 0.58
H 2.31 2.67 0.30
H -2.59 2.91 -0.38
H 0.40 -4.41 -0.25
H 1.50 -2.55 0.62
S -0.46 -1.77 2.38
H -1.33 3.62 -1.38
H -1.84 -5.39 -0.81
C -1.51 3.02 -0.48
H -2.46 -1.18 0.19
H -0.74 0.72 1.31
C 0.65 1.79 -0.77
H -1.23 1.25 -1.63
C 2.70 0.73 -1.78
H 0.92 -2.16 -0.99
C -1.44 -5.42 0.20
H 3.18 -0.21 -2.06
C -0.53 -1.88 0.54